## Enthalpies of isomers (computed, isolated molecules, 298.15 K, ±0.2 kcal/mol)

### C8H9ClSi

isomer	relative enthalpy (kcal/mol)
[SiH3]c1cccc(/C=C/Cl)c1	0.0
[SiH3]c1cccc(/C=C\Cl)c1	0.9

### C5H8BNO5

isomer	relative enthalpy (kcal/mol)
NC(=O)[C@H]1C(=O)OC[C@@H]1B(O)O	0.0
NC(=O)[C@H]1C(=O)OC[C@H]1B(O)O	4.9

### C13H12N2O

isomer	relative enthalpy (kcal/mol)
C=Cc1ccc2ncccc2c1/C=N/OC	0.0
C=Cc1ccc2ncccc2c1/C=N\OC	0.3

### C7H10O3

isomer	relative enthalpy (kcal/mol)
O=C[C@H]1CCC(=O)[C@H](O)C1	0.0
O=C[C@H]1CCC(=O)[C@@H](O)C1	0.3

### C3H7BClNO2

isomer	relative enthalpy (kcal/mol)
OB(O)[C@H]1C[C@@H](Cl)N1	0.0
OB(O)[C@H]1C[N@]1CCl	4.9

### C11H17BrN4O6

isomer	relative enthalpy (kcal/mol)
O=[N+]([O-])[C@H](c1cc([C@H](O)C2CCC2)[nH]n1)[C@@](O)(Br)[C@H](O)NO	0.0
O=[N+]([O-])[C@H](c1cc([C@@H](O)C2CCC2)[nH]n1)[C@](O)(Br)[C@H](O)NO	0.9
O=[N+]([O-])[C@H](c1cc([C@H](O)C2CCC2)[nH]n1)[C@](O)(Br)[C@@H](O)NO	2.6
O=[N+]([O-])[C@H](c1cc([C@H](O)C2CCC2)[nH]n1)[C@](O)(Br)[C@H](O)NO	2.6